Calculated reaction enthalpies from bond strengths (isolated molecules, 298.15 K, bond dissociation enthalpies in kJ/mol, machine-learned potential, ±2 kJ/mol)

COc1ccc(C(=O)O)[nH]1 + chlorine (ClCl) -> COc1cc(Cl)c(C(=O)O)[nH]1 + hydrogen chloride (Cl)
Broken: C-H in COc1ccc(C(=O)O)[nH]1 502.3, Cl-Cl in chlorine (ClCl) 242.0
Formed: C-Cl in COc1cc(Cl)c(C(=O)O)[nH]1 420.3, H-Cl in hydrogen chloride (Cl) 431.1
ΔH = 744.3 - 851.4 = -107.1 kJ/mol

COc1ccc(NC(C)=O)[nH]1 + hydrogen ([H][H]) -> CC(=O)Nc1ccc(O)[nH]1 + methane (C)
Broken: O-C in COc1ccc(NC(C)=O)[nH]1 182.1, H-H in hydrogen ([H][H]) 435.4
Formed: O-H in CC(=O)Nc1ccc(O)[nH]1 270.7, C-H in methane (C) 438.0
ΔH = 617.5 - 708.7 = -91.2 kJ/mol